Computed geometry of Br/C=C\c1cccs1, C6H5BrS (gas phase, Å, at the energy minimum):

13
Br/C=C\c1cccs1 C6H5BrS
Br 0.4817 -2.4894 -2.3710
C 0.2121 -2.6101 -0.5174
C 0.0379 -1.5720 0.3060
C 0.0018 -0.1464 0.0625
C -0.1993 0.7859 1.0570
C -0.1995 2.1197 0.5868
C 0.0017 2.1852 -0.7637
S 0.1917 0.6383 -1.4654
H 0.2084 -3.6265 -0.1611
H -0.1049 -1.8378 1.3481
H -0.3405 0.5040 2.0900
H -0.3409 2.9860 1.2136
H 0.0498 3.0631 -1.3854

Rotational constants (GHz): 3.297, 0.658, 0.548